Calculated enthalpies of isomers (isolated molecules, 298.15 K)

C6H11NO2 (±0.19 kcal/mol):

isomer: relative enthalpy (kcal/mol)
COC/C(C)=C\C(N)=O: 0.0
COC/C(C)=C/C(N)=O: 0.0

C14H19ClN2O2 (±0.3 kcal/mol):

O[C@H](c1cnccc1Cl)[C@@]12CCOC[C@@H]1CCNC2: 0.0
O[C@H](c1cnccc1Cl)[C@]12CCOC[C@H]1CCNC2: 0.1
O[C@H](c1cnccc1Cl)[C@@]12CCOC[C@H]1CCNC2: 1.0
O[C@H](c1cnccc1Cl)[C@]12CCOC[C@@H]1CCNC2: 3.2

C8H7BrN2 (±0.5 kcal/mol):

Cc1nc2ccc(Br)cc2[nH]1: 0.0
Cc1ccc2nc(Br)[nH]c2c1: 5.5

C8H13BrO (±0.2 kcal/mol):

CC(=O)[C@H]1CCC[C@H](Br)C1: 0.0
CC(=O)[C@H]1CCC[C@@H](Br)C1: 0.6